## Reaction thermochemistry, computed (gas phase, 298.15 K, ±0.03 eV)

reaction: type | reaction enthalpy (eV) | Gibbs energy of reaction (eV)
- N#Cc1ccc([SiH2]OCCN)cc1 + C ⇌ C#N + Cc1ccc([SiH2]OCCN)cc1: exchange of groups with methane | 0.383 | 0.333
- N#Cc1ccc([SiH2]OCCN)cc1 + O[N+](=O)[O-] ⇌ N#Cc1ccc([SiH2]OCCN)cc1[N+](=O)[O-] + O: nitration of the aromatic ring with nitric acid | -0.999 | -0.925
- N#Cc1ccc([SiH2]OCCN)cc1 + O[N+](=O)[O-] ⇌ N#Cc1ccc([SiH2]OCCN)c([N+](=O)[O-])c1 + O: nitration of the aromatic ring with nitric acid | -1.296 | -1.191
- N#Cc1ccc([SiH2]OCCN)cc1 + O ⇌ NCCO[SiH2]c1ccc(C(N)=O)cc1: addition of water to the C≡N bond | -0.729 | -0.229
- CC(=O)NC1CC(CN)CO1 + C ⇌ CC(=O)NC1CC(C)CO1 + CN: exchange of groups with methane | 0.198 | 0.112
- CC(=O)NC1CC(CN)CO1 + ClCl ⇌ NCC1COC(NC(=O)CCl)C1 + Cl: chlorination of a saturated carbon | -1.135 | -1.081
- CC(=O)NC1CC(CN)CO1 + ClCl ⇌ CC(=O)NC1OCC(CN)C1Cl + Cl: chlorination of a saturated carbon | -1.297 | -1.259
- CC(=O)NC1CC(CN)CO1 + O ⇌ CC(=O)O + NCC1COC(N)C1: hydrolysis of the C(=O)-N bond | 0.081 | 0.077